Reaction thermochemistry, computed (gas phase, 298.15 K, from a machine-learned potential, ±3 kJ/mol)

reaction: type | ΔH (kJ/mol) | Gibbs energy of reaction (kJ/mol) | log10 K
CC#CC(NC)C(=O)O + C = CC#CCNC + CC(=O)O: exchange of groups with methane | 7 | -5 | 1.0
CC#CC(NC)C(=O)O + C = C#CC + CNC(C)C(=O)O: exchange of groups with methane | 8 | 8 | -1.4
CC#CC(Nc1ccc(F)cc1)C(=O)O + O[N+](=O)[O-] = CC#CC(Nc1ccc(F)cc1[N+](=O)[O-])C(=O)O + O: nitration of the aromatic ring with nitric acid | -127 | -120 | 21.1
CC#CC(Nc1ccc(F)cc1)C(=O)O + CO = CC#CC(Nc1ccc(F)cc1)C(=O)OC + O: esterification with methanol | -26 | -22 | 3.8
CC#CNC(C(=O)O)S(C)=O + C = C#CNC(C(=O)O)S(C)=O + CC: exchange of groups with methane | 49 | 48 | -8.4
CC#CNC(C(=O)O)S(C)=O + C = CC#CNCS(C)=O + CC(=O)O: exchange of groups with methane | 19 | 4 | -0.7
CC#CNC(C(=O)O)[N+](=O)[O-] + ClCl = O=C(O)C(NC#CCCl)[N+](=O)[O-] + Cl: chlorination of a saturated carbon | -103 | -99 | 17.3
CC#CNC(C(=O)O)[N+](=O)[O-] + C = C#CNC(C(=O)O)[N+](=O)[O-] + CC: exchange of groups with methane | 29 | 29 | -5.1
CC(=O)C(N)C(=O)O = CC(=O)CN + O=C=O: loss of carbon dioxide | -19 | -68 | 12.0
CC(=O)C(N)C(=O)O + ClCl = CC(=O)C(N)(Cl)C(=O)O + Cl: chlorination of a saturated carbon | -115 | -109 | 19.1
CC(=O)C(Nc1ccncc1)C(=O)O + C#N = CC(O)(C#N)C(Nc1ccncc1)C(=O)O: addition of hydrogen cyanide to the carbonyl group | -38 | 12 | -2.1
CC(=O)C(Nc1ccncc1)C(=O)O + NO = CC(=NO)C(Nc1ccncc1)C(=O)O + O: oxime formation | -45 | -40 | 7.1
CC(=O)CC(NC(F)F)C(=O)O + C#N = CC(O)(C#N)CC(NC(F)F)C(=O)O: addition of hydrogen cyanide to the carbonyl group | -33 | 19 | -3.3
CC(=O)CC(NC(F)F)C(=O)O + CO = COC(=O)C(CC(C)=O)NC(F)F + O: esterification with methanol | -20 | -18 | 3.1
CC(=O)CNC(C(=O)O)S(C)(=O)=O = CC(=O)CNCS(C)(=O)=O + O=C=O: loss of carbon dioxide | -47 | -89 | 15.6
CC(=O)CNC(C(=O)O)S(C)(=O)=O + CN = CNC(=O)C(NCC(C)=O)S(C)(=O)=O + O: condensation of the acid with methylamine | -45 | -42 | 7.4